Electron affinities of radicals (computed, isolated molecules, 298.15 K, from a machine-learned potential, ±0.02 eV):

{"radical": "NC(=O)C1C[C](C=O)CCC1=O", "anion": "NC(=O)C1C[C-](C=O)CCC1=O", "electron_affinity_ev": 2.256}
{"radical": "FC(F)(F)c1ccc(C2CC2[S])cc1", "anion": "FC(F)(F)c1ccc(C2CC2[S-])cc1", "electron_affinity_ev": 2.446}
{"radical": "NC(=O)C1CC(C=O)C[CH]C1=O", "anion": "NC(=O)C1CC(C=O)C[CH-]C1=O", "electron_affinity_ev": 2.453}
{"radical": "NC(=O)[C]1CC(C=O)CCC1=O", "anion": "NC(=O)[C-]1CC(C=O)CCC1=O", "electron_affinity_ev": 2.870}
{"radical": "[NH]C(=O)C1CC(C=O)CCC1=O", "anion": "[NH-]C(=O)C1CC(C=O)CCC1=O", "electron_affinity_ev": 3.423}